## Computed bond lengths and angles (isolated molecules, atoms numbered as in the SMILES, hydrogens last)

### CC(=O)Nc1ccc(CC(=O)O)s1

bond: length (Å)
- C1-C2: 1.506
- C2=O3: 1.216
- C2-N4: 1.366
- N4-C5: 1.395
- C5:C6: 1.368
- C6:C7: 1.420
- C7:C8: 1.363
- C8-C9: 1.490
- C9-C10: 1.512
- C10=O11: 1.199
- C10-O12: 1.352
- C8:S13: 1.725
- S13:C5: 1.724
- C1-H14: 1.086
- C1-H15: 1.088
- C1-H16: 1.088
- N4-H17: 1.004
- C6-H18: 1.080
- C7-H19: 1.080
- C9-H20: 1.091
- C9-H21: 1.091
- O12-H22: 0.965

angle: value (degrees)
- C1-C2-O3: 122.8
- C1-C2-N4: 115.4
- O3-C2-N4: 121.7
- C2-N4-C5: 124.9
- N4-C5-C6: 125.0
- N4-C5-S13: 122.8
- C6-C5-S13: 112.2
- C5-C6-C7: 111.9
- C6-C7-C8: 112.9
- C7-C8-C9: 127.6
- C7-C8-S13: 111.8
- C9-C8-S13: 120.6
- C8-C9-C10: 114.0
- C9-C10-O11: 126.7

### NC[C@@H]1CCCCOC1

bond: length (Å)
- N1-C2: 1.462
- C2-C3: 1.528
- C3-C4: 1.531
- C4-C5: 1.529
- C5-C6: 1.524
- C6-C7: 1.519
- C7-O8: 1.416
- O8-C9: 1.413
- C9-C3: 1.531
- N1-H10: 1.011
- N1-H11: 1.010
- C2-H12: 1.097
- C2-H13: 1.092
- C3-H14: 1.095
- C4-H15: 1.092
- C4-H16: 1.094
- C5-H17: 1.092
- C5-H18: 1.094
- C6-H19: 1.092
- C6-H20: 1.093
- C7-H21: 1.090
- C7-H22: 1.096
- C9-H23: 1.097
- C9-H24: 1.088

angle: value (degrees)
- N1-C2-C3: 111.2
- C2-C3-C4: 111.9
- C2-C3-C9: 109.0
- C4-C3-C9: 113.2
- C3-C4-C5: 113.0
- C4-C5-C6: 115.1
- C5-C6-C7: 114.6
- C6-C7-O8: 110.7
- C7-O8-C9: 115.1
- O8-C9-C3: 115.3

### CSCS(=O)(=O)c1cnc(N(C)COC(F)(F)F)cn1

bond: length (Å)
- C1-S2: 1.803
- S2-C3: 1.789
- C3-S4: 1.785
- S4=O5: 1.436
- S4=O6: 1.431
- S4-C7: 1.770
- C7:C8: 1.384
- C8:N9: 1.332
- N9:C10: 1.333
- C10-N11: 1.379
- N11-C12: 1.454
- N11-C13: 1.415
- C13-O14: 1.455
- O14-C15: 1.338
- C15-F16: 1.342
- C15-F17: 1.336
- C15-F18: 1.320
- C10:C19: 1.414
- C19:N20: 1.321
- N20:C7: 1.333
- C1-H21: 1.087
- C1-H22: 1.085
- C1-H23: 1.088
- C3-H24: 1.088
- C3-H25: 1.091
- C8-H26: 1.080
- C12-H27: 1.086
- C12-H28: 1.088
- C12-H29: 1.092
- C13-H30: 1.087
- C13-H31: 1.084
- C19-H32: 1.079

angle: value (degrees)
- C1-S2-C3: 100.5
- S2-C3-S4: 114.5
- C3-S4-O5: 109.6
- C3-S4-O6: 107.2
- C3-S4-C7: 102.4
- O5-S4-O6: 120.1
- O5-S4-C7: 106.7
- O6-S4-C7: 109.4
- S4-C7-C8: 121.0
- S4-C7-N20: 116.5
- C8-C7-N20: 122.5
- C7-C8-N9: 121.1
- C8-N9-C10: 117.2
- N9-C10-N11: 117.7

### CC(=O)CC(=O)C(F)F

bond: length (Å)
- C1-C2: 1.502
- C2=O3: 1.211
- C2-C4: 1.519
- C4-C5: 1.509
- C5=O6: 1.203
- C5-C7: 1.535
- C7-F8: 1.345
- C7-F9: 1.361
- C1-H10: 1.090
- C1-H11: 1.090
- C1-H12: 1.085
- C4-H13: 1.089
- C4-H14: 1.092
- C7-H15: 1.087

angle: value (degrees)
- C1-C2-O3: 122.7
- C1-C2-C4: 116.5
- O3-C2-C4: 120.8
- C2-C4-C5: 111.2
- C4-C5-O6: 123.4
- C4-C5-C7: 117.1
- O6-C5-C7: 119.4
- C5-C7-F8: 109.6
- C5-C7-F9: 109.5
- F8-C7-F9: 107.8

### COc1ccc(CC(=O)/N=C/CF)cc1

bond: length (Å)
- C1-O2: 1.415
- O2-C3: 1.358
- C3:C4: 1.391
- C4:C5: 1.396
- C5:C6: 1.387
- C6-C7: 1.509
- C7-C8: 1.514
- C8=O9: 1.206
- C8-N10: 1.409
- N10=C11: 1.267
- C11-C12: 1.495
- C12-F13: 1.384
- C6:C14: 1.400
- C14:C15: 1.382
- C15:C3: 1.398
- C1-H16: 1.091
- C1-H17: 1.084
- C1-H18: 1.091
- C4-H19: 1.079
- C5-H20: 1.082
- C7-H21: 1.088
- C7-H22: 1.089
- C11-H23: 1.092
- C12-H24: 1.091
- C12-H25: 1.087
- C14-H26: 1.083
- C15-H27: 1.080

angle: value (degrees)
- C1-O2-C3: 116.9
- O2-C3-C4: 124.5
- O2-C3-C15: 115.7
- C4-C3-C15: 119.8
- C3-C4-C5: 119.4
- C4-C5-C6: 121.5
- C5-C6-C7: 121.6
- C5-C6-C14: 118.3
- C7-C6-C14: 120.0
- C6-C7-C8: 108.9
- C7-C8-O9: 124.1
- C7-C8-N10: 113.7
- O9-C8-N10: 122.1
- C8-N10-C11: 118.9

### COC(=O)[C@@H](CC=O)C(=O)NCC1CC1

bond: length (Å)
- C1-O2: 1.434
- O2-C3: 1.336
- C3=O4: 1.209
- C3-C5: 1.518
- C5-C6: 1.522
- C6-C7: 1.502
- C7=O8: 1.208
- C5-C9: 1.541
- C9=O10: 1.222
- C9-N11: 1.344
- N11-C12: 1.452
- C12-C13: 1.504
- C13-C14: 1.500
- C14-C15: 1.506
- C15-C13: 1.500
- C1-H16: 1.086
- C1-H17: 1.086
- C1-H18: 1.084
- C5-H19: 1.095
- C6-H20: 1.089
- C6-H21: 1.090
- C7-H22: 1.102
- N11-H23: 1.010
- C12-H24: 1.091
- C12-H25: 1.088
- C13-H26: 1.081
- C14-H27: 1.079
- C14-H28: 1.081
- C15-H29: 1.081
- C15-H30: 1.079

angle: value (degrees)
- C1-O2-C3: 114.5
- O2-C3-O4: 122.5
- O2-C3-C5: 111.4
- O4-C3-C5: 126.0
- C3-C5-C6: 113.0
- C3-C5-C9: 115.9
- C6-C5-C9: 108.8
- C5-C6-C7: 111.4
- C6-C7-O8: 123.3
- C5-C9-O10: 119.0
- C5-C9-N11: 117.3
- O10-C9-N11: 123.6
- C9-N11-C12: 120.1
- N11-C12-C13: 112.5